**Calculated effects of one substituent (isolated molecules, 298.15 K, ±2 kJ/mol)**

**Bond dissociation enthalpy**

substituent	molecule	product	bond dissociation enthalpy (kJ/mol)
acetoxy	CC(=O)OCC(=O)NCc1ccccc1	CC(=O)OCC(=O)[N]Cc1ccccc1 + [H]	450.6
vinyl	C=CCC(=O)NCc1ccccc1	C=CCC(=O)[N]Cc1ccccc1 + [H]	455.1
sulfooxy	O=C(COS(=O)(=O)O)NCc1ccccc1	O=C(COS(=O)(=O)O)[N]Cc1ccccc1 + [H]	456.2
ethynyl	C#CCC(=O)NCc1ccccc1	C#CCC(=O)[N]Cc1ccccc1 + [H]	459.5
dimethoxyphosphoryl	COP(=O)(CC(=O)NCc1ccccc1)OC	COP(=O)(CC(=O)[N]Cc1ccccc1)OC + [H]	468.5

substituent	molecule	product	bond dissociation enthalpy (kJ/mol)
bromo	FC(F)(F)CNc1cccc(Br)c1	FC(F)(F)CNc1[c]ccc(Br)c1 + [H]	471.8
ethynyl	C#Cc1cccc(NCC(F)(F)F)c1	C#Cc1cc[c]c(NCC(F)(F)F)c1 + [H]	470.1
vinyl	C=Cc1cccc(NCC(F)(F)F)c1	C=Cc1cc[c]c(NCC(F)(F)F)c1 + [H]	470.5
hydroxymethyl	OCc1cccc(NCC(F)(F)F)c1	OCc1cc[c]c(NCC(F)(F)F)c1 + [H]	470.7
ethyl	CCc1cccc(NCC(F)(F)F)c1	CCc1cc[c]c(NCC(F)(F)F)c1 + [H]	470.3

**Proton affinity**

substituent	molecule	product	proton affinity (kJ/mol)
isopropyl	CC(C)C(C)CC=O	CC(C)C(C)CC=[OH+]	803.8
4-(trifluoromethyl)phenyl	CC(CC=O)c1ccc(C(F)(F)F)cc1	CC(CC=[OH+])c1ccc(C(F)(F)F)cc1	810.1
hydroxymethyl	CC(CO)CC=O	CC(CO)CC=[OH+]	873.7
cyclobutyl	CC(CC=O)C1CCC1	CC(CC=[OH+])C1CCC1	804.9
allyl	C=CCC(C)CC=O	C=CCC(C)CC=[OH+]	821.5